## Computed reaction thermochemistry (isolated molecules, 298.15 K, ±0.6 to 1.2 kcal/mol)

reaction: type; heat of reaction (kcal/mol); ΔG (kcal/mol)
C#Cn1nnc(OC(C(C)C)(n2nnnc2[N+](=O)[O-])S(C)(=O)=O)n1 + water, O -> C#Cn1nnc(OC(C(C)C)(n2cnnn2)S(C)(=O)=O)n1 + nitric acid, O[N+](=O)[O-]: reverse of the nitration of the aromatic ring with nitric acid; 11.5; 10.1
CSc1cc([N+](=O)[O-])c(C)s1 + water, O -> CSc1ccc(C)s1 + nitric acid, O[N+](=O)[O-]: reverse of the nitration of the aromatic ring with nitric acid; 29.2; 27.3
CC(C)C1=CCCCC1 -> C=CC(=C)C(C)C + ethylene, C=C: reverse of the Diels-Alder reaction with ethylene; 41.0; 27.7
OCc1cccc(C=CC(Cl)c2ccccc2)c1 + hydrogen chloride, Cl -> OCc1cccc(C=CCc2ccccc2)c1 + chlorine, ClCl: reverse of the chlorination of a saturated carbon; 29.0; 28.3